# Reaction enthalpies from bond strengths (calculated, gas phase, 298.15 K, bond dissociation enthalpies in kJ/mol, ±2 kJ/mol)

CC1NCCC2CCC21 + hydrogen bromide, Br -> bromomethane, CBr + C1CC2CCC2CN1: ΔH 40 kJ/mol
  broken: C-C in CC1NCCC2CCC21 347, Br-H in hydrogen bromide, Br 365
  formed: C-Br in bromomethane, CBr 294, C-H in C1CC2CCC2CN1 378